## Bond strengths, computed (isolated molecules, 298.15 K, ±0.4 kcal/mol)

### OC=CCC1CC1

bond,radicals formed,bond dissociation enthalpy (kcal/mol)
C-O,hydroxyl radical ([OH]) + [CH]=CCC1CC1,109.2
C-C,[CH]=CO + [CH2]C1CC1,99.0
C-C,[CH2]C=CO + [CH]1CC1,82.2
O-H,[O]C=CCC1CC1 + hydrogen atom ([H]),81.9
C-H,O[C]=CCC1CC1 + hydrogen atom ([H]),109.6
C-H,OC=[C]CC1CC1 + hydrogen atom ([H]),110.3
C-H,OC=C[CH]C1CC1 + hydrogen atom ([H]),83.1
C-H,OC=CC[C]1CC1 + hydrogen atom ([H]),105.1
C-H,OC=CCC1[CH]C1 + hydrogen atom ([H]),107.6

### NNc1nncs1

bond,radicals formed,bond dissociation enthalpy (kcal/mol)
N-N,amino radical ([NH2]) + [NH]c1nncs1,55.2
C-N,[NH]N + [c]1nncs1,88.2
N-H,[NH]Nc1nncs1 + hydrogen atom ([H]),82.0
N-H,N[N]c1nncs1 + hydrogen atom ([H]),74.0
C-H,NNc1nn[c]s1 + hydrogen atom ([H]),113.1

### N#CCC=CCC=O

bond,radicals formed,bond dissociation enthalpy (kcal/mol)
C-C,[C]#N + [CH2]C=CCC=O,105.4
C-C,[CH2]C#N + [CH]=CCC=O,93.8
C-C,[CH]=CCC#N + [CH2]C=O,94.3
C-C,[CH2]C=CCC#N + formyl radical ([CH]=O),68.3
C-H,N#C[CH]C=CCC=O + hydrogen atom ([H]),81.5
C-H,N#CC[C]=CCC=O + hydrogen atom ([H]),110.1
C-H,N#CCC=[C]CC=O + hydrogen atom ([H]),108.7
C-H,N#CCC=C[CH]C=O + hydrogen atom ([H]),80.8
C-H,N#CCC=CC[C]=O + hydrogen atom ([H]),89.2

### CCC(O)Br

bond,radicals formed,bond dissociation enthalpy (kcal/mol)
C-C,methyl radical ([CH3]) + [CH2]C(O)Br,88.5
C-C,ethyl radical ([CH2]C) + O[CH]Br,88.5
C-O,CC[CH]Br + hydroxyl radical ([OH]),96.9
C-Br,CC[CH]O + bromine atom ([Br]),70.5
C-H,[CH2]CC(O)Br + hydrogen atom ([H]),101.6
C-H,C[CH]C(O)Br + hydrogen atom ([H]),96.2
C-H,CC[C](O)Br + hydrogen atom ([H]),95.1
O-H,CCC([O])Br + hydrogen atom ([H]),105.8